Calculated geometry of C[S@@](=O)N(C(=O)O)C(C)(C)C, C6H13NO3S (gas phase, Å, at the energy minimum)

24
C6H13NO3S
C 0.1855 2.7170 -0.6462
S 0.2229 1.1411 -1.5043
O 1.4501 1.2005 -2.3406
N 0.5392 0.1108 -0.2102
C 1.7076 0.2899 0.5637
O 1.8127 -0.1117 1.6896
O 2.6980 0.9370 -0.0505
C -0.5017 -0.8767 0.2377
C -1.5434 -1.0654 -0.8619
C 0.1729 -2.2261 0.4771
C -1.1913 -0.3719 1.5021
H -0.6517 2.7107 0.0488
H 1.1283 2.8752 -0.1277
H 0.0412 3.4771 -1.4108
H 2.5078 1.0439 -1.0111
H -2.1449 -0.1742 -1.0306
H -1.0840 -1.3606 -1.8050
H -2.2112 -1.8645 -0.5444
H 0.9029 -2.1746 1.2778
H 0.6637 -2.5668 -0.4344
H -0.5899 -2.9551 0.7488
H -1.6946 0.5770 1.3100
H -0.4747 -0.2389 2.3067
H -1.9455 -1.0939 1.8154

Rotational constants (GHz): 1.291, 0.905, 0.707